Computed bond dissociation enthalpy by substituent (isolated molecules, 298.15 K, from a machine-learned potential, ±0.5 kcal/mol)

substituent: molecule; product; bond dissociation enthalpy (kcal/mol)
- bromo: NC(=O)c1ccc2cc(Br)oc2c1; NC(=O)c1c[c]c2cc(Br)oc2c1 + [H]; 113.9
- dimethylamino: CN(C)c1cc2ccc(C(N)=O)cc2o1; CN(C)c1cc2[c]cc(C(N)=O)cc2o1 + [H]; 113.5
- phenyl: NC(=O)c1ccc2cc(-c3ccccc3)oc2c1; NC(=O)c1c[c]c2cc(-c3ccccc3)oc2c1 + [H]; 113.6
- hydroxymethyl: NC(=O)c1ccc2cc(CO)oc2c1; NC(=O)c1c[c]c2cc(CO)oc2c1 + [H]; 113.7
- ethynyl: C#Cc1cc2ccc(C(N)=O)cc2o1; C#Cc1cc2[c]cc(C(N)=O)cc2o1 + [H]; 113.8
- carboxy: NC(=O)c1ccc2cc(C(=O)O)oc2c1; NC(=O)c1c[c]c2cc(C(=O)O)oc2c1 + [H]; 113.9
- cyano: N#Cc1cc2ccc(C(N)=O)cc2o1; N#Cc1cc2[c]cc(C(N)=O)cc2o1 + [H]; 114.1
- acetamido: CC(=O)Nc1cc2ccc(C(N)=O)cc2o1; CC(=O)Nc1cc2[c]cc(C(N)=O)cc2o1 + [H]; 113.8
- vinyl: C=Cc1cc2ccc(C(N)=O)cc2o1; C=Cc1cc2[c]cc(C(N)=O)cc2o1 + [H]; 113.6
- acetyl: CC(=O)c1cc2ccc(C(N)=O)cc2o1; CC(=O)c1cc2[c]cc(C(N)=O)cc2o1 + [H]; 113.9
- fluoro: NC(=O)c1ccc2cc(F)oc2c1; NC(=O)c1c[c]c2cc(F)oc2c1 + [H]; 113.9
- nitro: NC(=O)c1ccc2cc([N+](=O)[O-])oc2c1; NC(=O)c1c[c]c2cc([N+](=O)[O-])oc2c1 + [H]; 114.3

- H: CC(=O)C(=O)CC(F)(F)F; [CH3] + O=[C]C(=O)CC(F)(F)F; 86.6
- 2-furyl: O=C(Cc1ccco1)C(=O)CC(F)(F)F; O=[C]C(=O)CC(F)(F)F + [CH2]c1ccco1; 69.4
- 2-thienyl: O=C(Cc1cccs1)C(=O)CC(F)(F)F; O=[C]C(=O)CC(F)(F)F + [CH2]c1cccs1; 70.3
- cyano: N#CCC(=O)C(=O)CC(F)(F)F; [CH2]C#N + O=[C]C(=O)CC(F)(F)F; 74.3
- 4-pyridyl: O=C(Cc1ccncc1)C(=O)CC(F)(F)F; O=[C]C(=O)CC(F)(F)F + [CH2]c1ccncc1; 73.6
- 2-oxopropyl: CC(=O)CCC(=O)C(=O)CC(F)(F)F; [CH2]CC(C)=O + O=[C]C(=O)CC(F)(F)F; 88.4

- formyl: O=CCCCCC(=O)O; [CH2]CC=O + [CH2]CC(=O)O; 89.4
- dimethylamino: CN(C)CCCCC(=O)O; [CH2]CN(C)C + [CH2]CC(=O)O; 89.7
- bromo: O=C(O)CCCCBr; [CH2]CC(=O)O + [CH2]CBr; 87.8
- ethyl: CCCCCCC(=O)O; [CH2]CCC + [CH2]CC(=O)O; 88.6
- phenyl: O=C(O)CCCCc1ccccc1; [CH2]CC(=O)O + [CH2]Cc1ccccc1; 90.0
- methoxy: COCCCCC(=O)O; [CH2]COC + [CH2]CC(=O)O; 90.5
- methylsulfonyl: CS(=O)(=O)CCCCC(=O)O; [CH2]CS(C)(=O)=O + [CH2]CC(=O)O; 89.1
- nitro: O=C(O)CCCC[N+](=O)[O-]; [CH2]CC(=O)O + [CH2]C[N+](=O)[O-]; 91.5
- acetamido: CC(=O)NCCCCC(=O)O; [CH2]CNC(C)=O + [CH2]CC(=O)O; 91.1
- chloro: O=C(O)CCCCCl; [CH2]CC(=O)O + [CH2]CCl; 89.6
- tert-butyl: CC(C)(C)CCCCC(=O)O; [CH2]CC(C)(C)C + [CH2]CC(=O)O; 88.8
- ethynyl: C#CCCCCC(=O)O; C#CC[CH2] + [CH2]CC(=O)O; 90.6